Deprotonation enthalpies, computed (gas phase, 298.15 K, ±2 kJ/mol)

Nc1ccc(C=CCO)cc1:

ion formed,atom,deprotonation enthalpy (kJ/mol)
[NH-]c1ccc(C=CCO)cc1,N,1491
Nc1ccc(C=CC[O-])cc1,O,1555

Nc1ccc(CC=CCCl)cc1:

ion formed,atom,deprotonation enthalpy (kJ/mol)
[NH-]c1ccc(CC=CCCl)cc1,N,1521

O=C(C=CCCc1ccccc1)OO:

ion formed,atom,deprotonation enthalpy (kJ/mol)
O=C(C=CCCc1ccccc1)O[O-],O,1485

O=C(O)C=CCBr:

ion formed,atom,deprotonation enthalpy (kJ/mol)
O=C([O-])C=CCBr,O,1412

O=C(O)C=CCC(=O)O:

ion formed,atom,deprotonation enthalpy (kJ/mol)
O=C([O-])C=CCC(=O)O,O,1344
O=C(O)C=C[CH-]C(=O)O,C,1398
O=C(O)C=CCC(=O)[O-],O,1404

O=C(O)C=CCC1CC1:

ion formed,atom,deprotonation enthalpy (kJ/mol)
O=C([O-])C=CCC1CC1,O,1441

O=C(O)C=CCCc1ccccc1:

ion formed,atom,deprotonation enthalpy (kJ/mol)
O=C([O-])C=CCCc1ccccc1,O,1427

O=C(O)C=CC[N+](=O)[O-]:

ion formed,atom,deprotonation enthalpy (kJ/mol)
O=C(O)C=C[CH-][N+](=O)[O-],C,1364
O=C([O-])C=CC[N+](=O)[O-],O,1390

O=C(O)C=CCc1ccncc1:

ion formed,atom,deprotonation enthalpy (kJ/mol)
O=C([O-])C=CCc1ccncc1,O,1411

O=C(O)CC=CC(=O)OO:

ion formed,atom,deprotonation enthalpy (kJ/mol)
O=C(O)[CH-]C=CC(=O)OO,C,1376
O=C([O-])CC=CC(=O)OO,O,1390
O=C(O)CC=CC(=O)O[O-],O,1476

O=C(O)CC=CC(F)(F)F:

ion formed,atom,deprotonation enthalpy (kJ/mol)
O=C([O-])CC=CC(F)(F)F,O,1401
O=C(O)[CH-]C=CC(F)(F)F,C,1420

O=C(O)CC=CCCc1ccccc1:

ion formed,atom,deprotonation enthalpy (kJ/mol)
O=C([O-])CC=CCCc1ccccc1,O,1422
O=C(O)[CH-]C=CCCc1ccccc1,C,1472